Relaxed molecules: calculated positions (Å); atoms in no particular order

atom x y z
C1 1.437 0.743 -0.808
H2 -1.716 -0.467 -2.355
H3 -1.062 -1.693 -1.270
C4 -1.899 -1.017 -1.434
C5 -2.093 -0.711 0.963
H6 -4.064 0.372 -0.617
H7 -1.045 -2.634 1.266
H8 0.395 0.632 -1.079
N9 -1.999 -0.075 -0.332
C10 3.741 1.123 -1.410
C11 0.734 0.354 1.577
C12 4.102 1.029 -0.072
C13 1.792 0.646 0.539
H14 -2.816 -1.607 -1.578
H15 1.126 -1.806 1.747
H16 -2.177 0.092 1.696
H17 3.414 0.721 1.939
C18 -3.088 0.864 -0.550
C19 2.405 0.982 -1.775
H20 -3.200 -2.301 0.690
O21 -3.289 -1.467 1.158
H22 -3.119 1.579 0.271
H23 5.137 1.141 0.220
H24 -0.133 0.987 1.399
H25 -2.906 1.410 -1.475
H26 1.130 0.593 2.566
C27 3.130 0.791 0.896
C28 -0.883 -1.562 1.261
H29 2.118 1.062 -2.814
H30 4.493 1.312 -2.164
C31 0.333 -1.094 1.543

Bonds of each atom but hydrogen, with their lengths:
C1: H8 1.082, C13 1.396, C19 1.389
C4: H2 1.088, H3 1.088, N9 1.453, H14 1.100
C5: N9 1.446, H16 1.090, O21 1.428, C28 1.509
N9: C4 1.453, C5 1.446, C18 1.454
C10: C12 1.389, C19 1.392, H30 1.082
C11: C13 1.511, H24 1.088, H26 1.092, C31 1.503
C12: C10 1.389, H23 1.081, C27 1.392
C13: C1 1.396, C11 1.511, C27 1.392
C18: H6 1.095, N9 1.454, H22 1.089, H25 1.089
C19: C1 1.389, C10 1.392, H29 1.081
O21: C5 1.428, H20 0.960
C27: C12 1.392, C13 1.392, H17 1.083
C28: C5 1.509, H7 1.084, C31 1.333
C31: C11 1.503, H15 1.085, C28 1.333

Double bond: C28=C31
Aromatic bonds: C1:C13, C1:C19, C10:C12, C10:C19, C12:C27, C13:C27

SMILES: CN(C)[C@@H](O)/C=C\Cc1ccccc1

Atoms in the order of the SMILES: C18, N9, C4, C5, O21, C28, C31, C11, C13, C1, C19, C10, C12, C27

---

atom x y z
H1 -0.296 -3.750 -1.082
H2 -2.065 -3.897 -1.158
H3 0.221 2.632 -0.940
H4 -2.538 0.036 -0.807
H5 2.287 -0.439 -0.313
C6 0.682 0.898 0.303
H7 1.732 -0.698 1.351
H8 -1.644 1.437 -1.389
C9 -1.772 0.760 -0.543
H10 1.122 2.207 1.971
H11 0.520 -1.816 -0.144
H12 -0.558 2.282 1.453
C13 0.286 1.611 1.603
C14 -0.485 0.062 -0.201
H15 1.894 2.549 -0.395
C16 -1.241 -3.400 -0.657
C17 -0.381 -1.260 -0.367
H18 0.016 0.888 2.372
H19 2.721 0.705 0.955
H20 1.332 1.478 -1.687
C21 1.925 0.057 0.588
H22 -2.136 1.355 0.294
C23 1.050 1.953 -0.746
H24 -1.265 -3.641 0.407
O25 -1.408 -2.012 -0.869

Bonds of each atom but hydrogen, with their lengths:
C6: C13 1.535, C14 1.521, C21 1.528, C23 1.533
C9: H4 1.087, H8 1.091, C14 1.504, H22 1.090
C13: C6 1.535, H10 1.091, H12 1.089, H18 1.089
C14: C6 1.521, C9 1.504, C17 1.336
C16: H1 1.094, H2 1.085, H24 1.091, O25 1.414
C17: H11 1.082, C14 1.336, O25 1.368
C21: H5 1.090, C6 1.528, H7 1.091, H19 1.090
C23: H3 1.089, C6 1.533, H15 1.091, H20 1.091
O25: C16 1.414, C17 1.368

Double bond: C14=C17

SMILES: CO/C=C(\C)C(C)(C)C

Atoms in the order of the SMILES: C16, O25, C17, C14, C9, C6, C23, C21, C13

---

atom x y z
C1 -0.602 -0.094 -0.334
S2 -1.267 1.490 -0.607
H3 -0.039 0.590 1.635
C4 0.269 -0.150 0.895
H5 -1.885 1.180 -1.753
H6 0.218 -1.141 1.332
S7 -0.838 -1.390 -1.286
S8 1.989 0.265 0.488
H9 2.154 -0.749 -0.370

Bonds of each atom but hydrogen, with their lengths:
C1: S2 1.739, C4 1.507, S7 1.625
S2: C1 1.739, H5 1.338
C4: C1 1.507, H3 1.091, H6 1.084, S8 1.816
S7: C1 1.625
S8: C4 1.816, H9 1.339

Double bond: C1=S7

SMILES: S=C(S)CS

Atoms in the order of the SMILES: S7, C1, S2, C4, S8

---

atom x y z
H1 -1.504 -1.407 1.984
C2 -0.279 0.379 2.064
H3 1.875 0.290 1.958
H4 -3.662 -0.054 -0.596
H5 0.944 -0.788 -1.503
H6 1.577 -1.346 0.032
C7 2.487 1.140 -0.489
H8 -1.674 -1.410 -2.352
H9 -3.017 -0.403 1.000
H10 0.389 1.416 -0.451
C11 -0.564 -1.038 1.578
H12 -0.271 0.405 3.154
H13 0.214 -1.711 1.945
C14 1.060 0.882 1.533
H15 -0.679 0.060 -2.413
O16 2.399 1.883 -1.611
C17 -0.551 -1.117 0.050
O18 3.712 2.181 -2.121
C19 0.836 -0.685 -0.424
N20 -1.596 -0.278 -0.547
H21 -3.145 -1.704 -0.203
H22 -1.076 1.044 1.728
H23 4.260 1.742 -1.435
H24 -0.706 -2.169 -0.251
C25 -1.588 -0.370 -1.998
O26 3.553 0.826 -0.017
H27 -2.429 0.194 -2.394
C28 -2.917 -0.636 -0.057
H29 1.226 1.917 1.832
C30 1.127 0.758 0.011

Bonds of each atom but hydrogen, with their lengths:
C2: C11 1.525, H12 1.090, C14 1.526, H22 1.091
C7: O16 1.349, O26 1.207, C30 1.499
C11: H1 1.088, C2 1.525, H13 1.092, C17 1.530
C14: C2 1.526, H3 1.093, H29 1.090, C30 1.529
O16: C7 1.349, O18 1.440
C17: C11 1.530, C19 1.528, N20 1.467, H24 1.105
O18: O16 1.440, H23 0.982
C19: H5 1.089, H6 1.093, C17 1.528, C30 1.535
N20: C17 1.467, C25 1.454, C28 1.454
C25: H8 1.102, H15 1.088, N20 1.454, H27 1.087
O26: C7 1.207
C28: H4 1.088, H9 1.087, N20 1.454, H21 1.102
C30: C7 1.499, H10 1.091, C14 1.529, C19 1.535

Double bond: C7=O26

SMILES: CN(C)[C@@H]1CCC[C@@H](C(=O)OO)C1

Atoms in the order of the SMILES: C28, N20, C25, C17, C11, C2, C14, C30, C7, O26, O16, O18, C19

---

atom x y z
C1 -0.386 -0.684 0.757
C2 2.558 1.999 -1.189
C3 0.333 2.103 -0.388
O4 0.385 2.488 0.925
C5 -1.691 -2.824 0.918
C6 -0.349 -2.192 0.654
O7 1.490 1.309 -0.764
C8 -0.862 1.253 -0.753
F9 3.532 1.139 -1.438
H10 0.337 3.010 -0.989
O11 0.220 -0.127 1.654
C12 -1.168 0.045 -0.267
H13 -2.476 -4.501 1.154
H14 -1.512 1.673 -1.509
H15 -2.035 -0.473 -0.653
O16 -1.588 -4.161 0.982
H17 -0.030 -2.490 -0.347
F18 2.303 2.673 -2.320
O19 -2.729 -2.232 1.053
H20 0.376 -2.579 1.366
F21 2.997 2.892 -0.307
H22 0.302 1.681 1.460

Bonds of each atom but hydrogen, with their lengths:
C1: C6 1.512, O11 1.217, C12 1.480
C2: O7 1.341, F9 1.323, F18 1.341, F21 1.330
C3: O4 1.369, O7 1.453, C8 1.511, H10 1.088
O4: C3 1.369, H22 0.972
C5: C6 1.507, O16 1.342, O19 1.203
C6: C1 1.512, C5 1.507, H17 1.092, H20 1.087
O7: C2 1.341, C3 1.453
C8: C3 1.511, C12 1.338, H14 1.082
F9: C2 1.323
O11: C1 1.217
C12: C1 1.480, C8 1.338, H15 1.081
O16: C5 1.342, H13 0.966
F18: C2 1.341
O19: C5 1.203
F21: C2 1.330

Double bonds: C1=O11, C5=O19, C8=C12

SMILES: O=C(O)CC(=O)/C=C\[C@@H](O)OC(F)(F)F

Atoms in the order of the SMILES: O19, C5, O16, C6, C1, O11, C12, C8, C3, O4, O7, C2, F18, F21, F9

---

atom x y z
H1 2.350 -0.835 -3.106
H2 1.624 0.557 -2.271
C3 0.332 -0.632 0.028
H4 -1.776 -0.500 1.911
C5 -1.240 0.102 1.178
C6 3.094 -0.713 -0.094
H7 -1.708 -1.461 -0.380
C8 0.254 -0.004 1.218
F9 -3.705 1.005 0.375
F10 -3.328 2.882 1.370
H11 3.024 0.375 -0.076
H12 -1.435 0.181 -1.023
O13 -1.709 1.459 1.251
H14 0.974 0.267 1.976
C15 1.543 -0.516 -2.448
C16 -3.032 1.594 1.374
H17 0.599 -0.727 -2.949
H18 3.190 -1.083 0.926
C19 -1.165 -0.526 -0.242
P20 1.629 -1.481 -0.884
F21 -3.504 1.063 2.509
H22 3.989 -1.007 -0.642

Bonds of each atom but hydrogen, with their lengths:
C3: C8 1.348, C19 1.525, P20 1.799
C5: H4 1.089, C8 1.498, O13 1.438, C19 1.554
C6: H11 1.090, H18 1.089, P20 1.833, H22 1.090
C8: C3 1.348, C5 1.498, H14 1.080
F9: C16 1.341
F10: C16 1.322
O13: C5 1.438, C16 1.336
C15: H1 1.089, H2 1.091, H17 1.089, P20 1.840
C16: F9 1.341, F10 1.322, O13 1.336, F21 1.339
C19: C3 1.525, C5 1.554, H7 1.090, H12 1.088
P20: C3 1.799, C6 1.833, C15 1.840
F21: C16 1.339

Double bond: C3=C8

SMILES: CP(C)C1=C[C@@H](OC(F)(F)F)C1

Atoms in the order of the SMILES: C6, P20, C15, C3, C8, C5, O13, C16, F21, F10, F9, C19

---

atom x y z
H1 0.963 -1.784 0.716
H2 0.073 2.013 -2.030
H3 1.601 2.678 -1.448
H4 2.185 0.117 1.930
Si5 0.699 1.005 0.139
C6 1.012 1.763 -1.535
H7 -2.683 -3.559 -0.587
N8 -2.666 -1.525 -0.917
H9 -0.417 1.783 2.204
H10 2.891 -0.163 0.336
H11 -3.582 -1.535 -1.319
C12 2.328 0.551 0.939
C13 -0.849 -2.725 0.074
N14 -0.335 -0.373 -0.092
H15 -1.171 2.491 0.776
C16 -0.215 2.215 1.223
H17 -2.119 -0.675 -0.826
H18 2.946 1.443 1.056
H19 -0.481 -3.688 0.394
C20 -2.093 -2.658 -0.480
H21 1.556 1.072 -2.180
C22 -0.010 -1.574 0.251
H23 0.364 3.128 1.371

Bonds of each atom but hydrogen, with their lengths:
Si5: C6 1.864, C12 1.871, N14 1.738, C16 1.864
C6: H2 1.091, H3 1.092, Si5 1.864, H21 1.091
N8: H11 1.000, H17 1.015, C20 1.343
C12: H4 1.091, Si5 1.871, H10 1.091, H18 1.091
C13: H19 1.079, C20 1.363, C22 1.435
N14: Si5 1.738, C22 1.291
C16: Si5 1.864, H9 1.091, H15 1.091, H23 1.091
C20: H7 1.082, N8 1.343, C13 1.363
C22: H1 1.099, C13 1.435, N14 1.291

Double bonds: C13=C20, N14=C22

SMILES: C[Si](C)(C)/N=C/C=C\N

Atoms in the order of the SMILES: C6, Si5, C12, C16, N14, C22, C13, C20, N8

---

atom x y z
H1 -2.800 3.173 0.474
C2 3.203 -1.347 0.221
H3 -2.252 1.467 0.940
C4 -1.112 2.516 -0.526
H5 3.938 -1.839 0.837
H6 4.155 -1.488 -1.756
C7 -1.186 -0.494 -0.650
H8 -2.670 -1.955 -0.352
H9 1.689 -0.802 1.749
C10 -2.103 2.359 0.351
H11 -1.317 -0.495 -1.725
H12 -1.001 3.418 -1.110
C13 3.337 -1.183 -1.128
H14 -0.274 0.598 0.948
S15 -1.730 -1.455 1.839
O16 -0.111 1.647 -0.825
C17 -0.112 0.410 -0.118
C18 -1.935 -1.305 0.099
C19 1.995 -0.780 0.713
S20 2.007 -0.343 -1.804
H21 -2.963 -1.902 2.093
C22 1.244 -0.200 -0.270

Bonds of each atom but hydrogen, with their lengths:
C2: H5 1.078, C13 1.366, C19 1.422
C4: C10 1.333, H12 1.080, O16 1.359
C7: H11 1.083, C17 1.501, C18 1.334
C10: H1 1.079, H3 1.079, C4 1.333
C13: C2 1.366, H6 1.075, S20 1.712
S15: C18 1.758, H21 1.336
O16: C4 1.359, C17 1.425
C17: C7 1.501, H14 1.095, O16 1.425, C22 1.495
C18: C7 1.334, H8 1.080, S15 1.758
C19: C2 1.422, H9 1.080, C22 1.366
S20: C13 1.712, C22 1.719
C22: C17 1.495, C19 1.366, S20 1.719

Double bonds: C4=C10, C7=C18
Aromatic bonds: C2:C13, C2:C19, C13:S20, C19:C22, S20:C22

SMILES: C=CO[C@@H](/C=C\S)c1cccs1

Atoms in the order of the SMILES: C10, C4, O16, C17, C7, C18, S15, C22, C19, C2, C13, S20